**Calculated isomers (isolated molecules, 298.15 K)**

C11H15N3S (±1 kJ/mol)

isomer	ΔH relative to the lowest isomer listed (kJ/mol)
c1cncc(C[C@@]23CNC[C@@H]2SCN3)c1	0.0
c1cncc(C[C@@]23CNC[C@H]2SCN3)c1	59.1

C16H19N5OS (±4 kJ/mol)

isomer	ΔH relative to the lowest isomer listed (kJ/mol)
Cc1ccc(NCC2(C(=O)Nc3cnccn3)CSC2)c(N)c1	0.0
O=C(N[C@@H]1CC[C@@H]2CSCC[C@H]2N1)c1nnnc2ccccc12	48.8
CSc1cc(N(C)C)c(/N=N/c2ccc3c(n2)CCC3)c(O)n1	86.2
CC(C)(CNC(=O)c1nncc2c1CCSC2)c1cccnn1	103.5